Enthalpies of homolysis (calculated, gas phase, 298.15 K, ±1.9 kJ/mol):

NC(=O)CNCBr:

bond: radicals formed | enthalpy of homolysis (kJ/mol)
C-Br: [CH2]NCC(N)=O + bromine atom ([Br]) | 283
C-C: N[C]=O + [CH2]NCBr | 340
C-N: [CH2]C(N)=O + [NH]CBr | 353
C-N: [NH]CC(N)=O + [CH2]Br | 359
C-H: NC(=O)[CH]NCBr + hydrogen atom ([H]) | 370
C-H: NC(=O)CN[CH]Br + hydrogen atom ([H]) | 406
N-H: NC(=O)C[N]CBr + hydrogen atom ([H]) | 412
C-N: amino radical ([NH2]) + O=[C]CNCBr | 420
N-H: [NH]C(=O)CNCBr + hydrogen atom ([H]) | 474

O=[N+]([O-])CNCCO:

C-N: O=[N+][O-] + [CH2]NCCO | 242
C-C: [CH2]NC[N+](=O)[O-] + [CH2]O | 347
C-H: O=[N+]([O-])[CH]NCCO + hydrogen atom ([H]) | 354
C-N: [CH2][N+](=O)[O-] + [NH]CCO | 365
C-N: [NH]C[N+](=O)[O-] + [CH2]CO | 367
C-H: O=[N+]([O-])CNC[CH]O + hydrogen atom ([H]) | 395
C-H: O=[N+]([O-])CN[CH]CO + hydrogen atom ([H]) | 400
C-O: [CH2]CNC[N+](=O)[O-] + hydroxyl radical ([OH]) | 400
N-H: O=[N+]([O-])C[N]CCO + hydrogen atom ([H]) | 425
O-H: [O]CCNC[N+](=O)[O-] + hydrogen atom ([H]) | 445